# Computed conformers (isolated molecules, atoms numbered as in the SMILES, hydrogens last, machine-learned potential, ±0.4 kJ/mol)

## CN(CC1CC1)C(=O)CO

conformer,shape,energy above the lowest (kJ/mol)
1,C1-N2-C3-C4 70°; N2-C3-C4-C5 148°; C1-N2-C7-O8 -172°; N2-C7-C9-O10 180°; C7-C9-O10-H23 0°; hydrogen bond O10-H···O8 1.94 Å,0.0
2,C1-N2-C3-C4 74°; N2-C3-C4-C5 -87°; C1-N2-C7-O8 4°; N2-C7-C9-O10 180°; C7-C9-O10-H23 1°; hydrogen bond O10-H···O8 1.93 Å,1.1
3,C1-N2-C3-C4 77°; N2-C3-C4-C5 -156°; C1-N2-C7-O8 -170°; N2-C7-C9-O10 179°; C7-C9-O10-H23 1°; hydrogen bond O10-H···O8 1.94 Å,1.2
4,C1-N2-C3-C4 63°; N2-C3-C4-C5 150°; C1-N2-C7-O8 1°; N2-C7-C9-O10 -179°; C7-C9-O10-H23 1°; hydrogen bond O10-H···O8 1.92 Å,3.2

## CN(CC1CCC1)C(=O)CCl

conformer,shape,energy above the lowest (kJ/mol)
1,C1-N2-C3-C4 -72°; N2-C3-C4-C5 -169°; C1-N2-C8-O9 175°; N2-C8-C10-Cl11 71°,0.0
2,C1-N2-C3-C4 84°; N2-C3-C4-C5 -177°; C1-N2-C8-O9 -173°; N2-C8-C10-Cl11 -73°,0.7
3,C1-N2-C3-C4 85°; N2-C3-C4-C5 175°; C1-N2-C8-O9 180°; N2-C8-C10-Cl11 68°,1.2
4,C1-N2-C3-C4 67°; N2-C3-C4-C5 178°; C1-N2-C8-O9 2°; N2-C8-C10-Cl11 74°,1.3
5,C1-N2-C3-C4 95°; N2-C3-C4-C5 -50°; C1-N2-C8-O9 172°; N2-C8-C10-Cl11 -75°,2.6

## CN(CC1CCC1)C(=O)CF

conformer,shape,energy above the lowest (kJ/mol)
1,C1-N2-C3-C4 82°; N2-C3-C4-C5 69°; C1-N2-C8-O9 -175°; N2-C8-C10-F11 48°,0.0
2,C1-N2-C3-C4 -74°; N2-C3-C4-C5 -171°; C1-N2-C8-O9 -180°; N2-C8-C10-F11 52°,0.1
3,C1-N2-C3-C4 91°; N2-C3-C4-C5 -178°; C1-N2-C8-O9 -173°; N2-C8-C10-F11 48°,0.7
4,C1-N2-C3-C4 70°; N2-C3-C4-C5 70°; C1-N2-C8-O9 178°; N2-C8-C10-F11 -51°,0.9
5,C1-N2-C3-C4 -62°; N2-C3-C4-C5 -171°; C1-N2-C8-O9 3°; N2-C8-C10-F11 46°,1.2

## CN(CC1CCC1)C(=O)CS

conformer,shape,energy above the lowest (kJ/mol)
1,C1-N2-C3-C4 69°; N2-C3-C4-C5 169°; C1-N2-C8-O9 -170°; N2-C8-C10-S11 -81°; C8-C10-S11-H26 -58°,0.0
2,C1-N2-C3-C4 80°; N2-C3-C4-C5 -177°; C1-N2-C8-O9 -169°; N2-C8-C10-S11 -84°; C8-C10-S11-H26 -57°,1.0
3,C1-N2-C3-C4 87°; N2-C3-C4-C5 -70°; C1-N2-C8-O9 -175°; N2-C8-C10-S11 82°; C8-C10-S11-H26 53°,1.7
4,C1-N2-C3-C4 -92°; N2-C3-C4-C5 71°; C1-N2-C8-O9 1°; N2-C8-C10-S11 88°; C8-C10-S11-H26 53°,1.7
5,C1-N2-C3-C4 66°; N2-C3-C4-C5 -78°; C1-N2-C8-O9 1°; N2-C8-C10-S11 84°; C8-C10-S11-H26 56°,1.9

## CN(C[C@@H]1CO1)C(=O)CC#N

conformer,shape,energy above the lowest (kJ/mol)
1,C1-N2-C3-C4 -88°; N2-C3-C4-C5 144°; C1-N2-C7-O8 174°; N2-C7-C9-C10 -58°,0.0
2,C1-N2-C3-C4 90°; N2-C3-C4-C5 28°; C1-N2-C7-O8 -179°; N2-C7-C9-C10 61°,0.0
3,C1-N2-C3-C4 81°; N2-C3-C4-C5 21°; C1-N2-C7-O8 -176°; N2-C7-C9-C10 -66°,0.4
4,C1-N2-C3-C4 -72°; N2-C3-C4-C5 147°; C1-N2-C7-O8 173°; N2-C7-C9-C10 68°,1.6
5,C1-N2-C3-C4 75°; N2-C3-C4-C5 20°; C1-N2-C7-O8 0°; N2-C7-C9-C10 67°,2.6

## CN(C[C@@H]1CO1)C(=O)CCC(=O)O

conformer,shape,energy above the lowest (kJ/mol)
1,C1-N2-C3-C4 87°; N2-C3-C4-C5 21°; C1-N2-C7-O8 -1°; N2-C7-C9-C10 173°; C7-C9-C10-C11 79°; hydrogen bond O13-H···O8 1.73 Å,0.0
2,C1-N2-C3-C4 90°; N2-C3-C4-C5 28°; C1-N2-C7-O8 179°; N2-C7-C9-C10 176°; C7-C9-C10-C11 -61°,1.5
3,C1-N2-C3-C4 91°; N2-C3-C4-C5 -95°; C1-N2-C7-O8 -176°; N2-C7-C9-C10 173°; C7-C9-C10-C11 79°; hydrogen bond O13-H···O8 1.75 Å,3.2
4,C1-N2-C3-C4 -83°; N2-C3-C4-C5 -97°; C1-N2-C7-O8 172°; N2-C7-C9-C10 -179°; C7-C9-C10-C11 -179°,4.3
5,C1-N2-C3-C4 83°; N2-C3-C4-C5 -92°; C1-N2-C7-O8 -169°; N2-C7-C9-C10 178°; C7-C9-C10-C11 179°,4.8